Vibrations (calculated, isolated molecules, harmonic)

**NC(=O)c1cccnc1C(=O)Cc1cc(CCn2ncnn2)[nH]n1, C14H14N8O2**

Vibrational wavenumbers, cm⁻¹: 11, 15, 23, 41, 63, 74, 90, 102, 113, 118, 152, 168, 182, 214, 240, 263, 274, 331, 347, 358, 380, 388, 427, 491, 503, 531, 536, 582, 607, 612, 625, 663, 664, 686, 691, 696, 720, 723, 728, 762, 781, 809, 821, 835, 850, 900, 919, 942, 976, 976, 1008, 1017, 1023, 1047, 1056, 1068, 1070, 1072, 1129, 1138, 1150, 1159, 1164, 1179, 1189, 1215, 1224, 1244, 1268, 1282, 1288, 1300, 1319, 1320, 1345, 1384, 1398, 1407, 1413, 1440, 1459, 1464, 1484, 1487, 1490, 1504, 1508, 1514, 1610, 1615, 1630, 1660, 1751, 1769, 3073, 3073, 3078, 3122, 3130, 3141, 3176, 3200, 3214, 3261, 3297, 3486, 3640, 3680
Zero-point energy: 764.6 kJ/mol
Entropy at 298.15 K (vibrations below 60 cm^-1 counted as 60): 623.6 J/(mol K)
Rotational constants (GHz): 0.462, 0.124, 0.115

**NC(=O)c1cccnc1Sc1ccc2c(c1)NCCC2, C15H15N3OS**

Vibrational wavenumbers, cm⁻¹: 23, 33, 42, 89, 103, 105, 129, 168, 190, 222, 242, 264, 300, 323, 350, 367, 394, 420, 448, 455, 461, 490, 497, 512, 532, 539, 575, 611, 620, 643, 688, 705, 731, 743, 751, 774, 806, 813, 833, 874, 877, 895, 913, 956, 976, 978, 1003, 1032, 1067, 1088, 1104, 1113, 1122, 1127, 1150, 1152, 1175, 1204, 1211, 1237, 1254, 1262, 1273, 1286, 1312, 1342, 1367, 1381, 1385, 1393, 1429, 1432, 1480, 1484, 1493, 1517, 1531, 1535, 1595, 1619, 1624, 1634, 1651, 1744, 2981, 3022, 3049, 3075, 3094, 3104, 3165, 3176, 3180, 3193, 3200, 3217, 3564, 3589, 3695
Zero-point energy: 733.1 kJ/mol
Entropy at 298.15 K (vibrations below 60 cm^-1 counted as 60): 551.6 J/(mol K)
Rotational constants (GHz): 0.623, 0.215, 0.191

**NC(=O)c1ccnc(C(=O)[C@@H](c2nnon2)[C@@H]2CCO2)c1, C12H11N5O4**

Vibrational wavenumbers, cm⁻¹: 23, 29, 41, 45, 52, 60, 99, 101, 131, 148, 162, 186, 195, 274, 306, 315, 320, 356, 379, 409, 441, 488, 516, 557, 572, 620, 633, 665, 670, 686, 737, 746, 770, 777, 792, 806, 848, 890, 898, 908, 936, 948, 964, 1010, 1013, 1014, 1033, 1044, 1061, 1074, 1095, 1116, 1120, 1142, 1148, 1173, 1209, 1224, 1243, 1268, 1279, 1285, 1310, 1327, 1353, 1364, 1395, 1404, 1438, 1479, 1501, 1510, 1538, 1589, 1605, 1628, 1649, 1755, 1766, 3053, 3063, 3075, 3104, 3106, 3168, 3190, 3207, 3222, 3606, 3740
Zero-point energy: 617.3 kJ/mol
Entropy at 298.15 K (vibrations below 60 cm^-1 counted as 60): 588.7 J/(mol K)
Rotational constants (GHz): 0.644, 0.176, 0.154

**NC(=O)c1ccnc(C(=O)[C@@H](c2nnon2)[C@H]2CCO2)c1, C12H11N5O4**

Vibrational wavenumbers, cm⁻¹: 20, 25, 42, 46, 52, 61, 74, 101, 121, 134, 166, 176, 205, 273, 311, 328, 338, 352, 378, 410, 434, 443, 503, 545, 568, 611, 636, 662, 693, 710, 740, 742, 771, 772, 785, 837, 846, 887, 898, 918, 939, 943, 966, 1009, 1012, 1014, 1035, 1051, 1063, 1077, 1095, 1101, 1117, 1141, 1162, 1179, 1219, 1235, 1259, 1270, 1278, 1288, 1302, 1314, 1328, 1358, 1395, 1406, 1438, 1457, 1497, 1510, 1539, 1594, 1605, 1628, 1649, 1754, 1766, 3055, 3061, 3081, 3091, 3110, 3163, 3190, 3207, 3221, 3605, 3739
Zero-point energy: 616.8 kJ/mol
Entropy at 298.15 K (vibrations below 60 cm^-1 counted as 60): 592.7 J/(mol K)
Rotational constants (GHz): 0.559, 0.179, 0.153

**NC(=O)c1ccnc(/C=C\c2nccnc2Oc2ccccc2)c1, C18H14N4O2**

Vibrational wavenumbers, cm⁻¹: 15, 30, 43, 50, 66, 80, 83, 112, 133, 150, 174, 211, 228, 247, 299, 331, 358, 377, 388, 419, 433, 445, 482, 493, 514, 529, 544, 566, 573, 593, 604, 622, 638, 653, 698, 702, 739, 753, 768, 774, 781, 812, 822, 843, 860, 870, 875, 903, 915, 924, 942, 977, 978, 981, 995, 1001, 1007, 1019, 1045, 1095, 1100, 1112, 1119, 1143, 1157, 1171, 1187, 1194, 1225, 1230, 1254, 1272, 1275, 1317, 1322, 1324, 1354, 1385, 1391, 1429, 1452, 1486, 1494, 1508, 1528, 1581, 1602, 1615, 1630, 1643, 1644, 1646, 1692, 1764, 3163, 3174, 3184, 3185, 3187, 3190, 3192, 3204, 3204, 3211, 3215, 3227, 3563, 3691
Zero-point energy: 762.0 kJ/mol
Entropy at 298.15 K (vibrations below 60 cm^-1 counted as 60): 602.0 J/(mol K)
Rotational constants (GHz): 0.410, 0.215, 0.173

**NC(=O)c1ccnc(NC(=O)n2nnc(Cc3nnn[nH]3)n2)n1, C9H8N12O2**

Vibrational wavenumbers, cm⁻¹: 13, 20, 41, 47, 57, 75, 77, 104, 119, 141, 154, 227, 231, 260, 268, 311, 335, 355, 362, 362, 392, 442, 502, 546, 555, 619, 644, 660, 664, 670, 678, 694, 731, 752, 756, 757, 771, 786, 798, 814, 882, 892, 957, 984, 1003, 1012, 1017, 1020, 1074, 1080, 1098, 1102, 1105, 1107, 1174, 1202, 1210, 1215, 1252, 1268, 1285, 1299, 1317, 1350, 1371, 1398, 1410, 1449, 1461, 1482, 1483, 1557, 1565, 1597, 1609, 1618, 1645, 1774, 1870, 3055, 3141, 3193, 3241, 3580, 3583, 3612, 3732
Zero-point energy: 563.0 kJ/mol
Entropy at 298.15 K (vibrations below 60 cm^-1 counted as 60): 599.1 J/(mol K)
Rotational constants (GHz): 0.909, 0.086, 0.080